Calculated conformers (gas phase, atoms numbered as in the SMILES, hydrogens last, machine-learned potential, ±0.004 eV):

**CSC=O**

conformer: shape; relative energy (eV)
1: C1-S2-C3-O4 0°; 0.000
2: C1-S2-C3-O4 -179°; 0.138

**CC(=O)N/C=C\CCc1ccccc1**

conformer: shape | relative energy (eV)
1: C1-C2-N4-C5 -172°; C2-N4-C5-C6 -178°; C5-C6-C7-C8 -91°; C6-C7-C8-C9 68°; C7-C8-C9-C10 -96° | 0.000
2: C1-C2-N4-C5 174°; C2-N4-C5-C6 176°; C5-C6-C7-C8 92°; C6-C7-C8-C9 -68°; C7-C8-C9-C10 -80° | 0.001
3: C1-C2-N4-C5 4°; C2-N4-C5-C6 -174°; C5-C6-C7-C8 -92°; C6-C7-C8-C9 67°; C7-C8-C9-C10 -96° | 0.108
4: C1-C2-N4-C5 -178°; C2-N4-C5-C6 180°; C5-C6-C7-C8 -113°; C6-C7-C8-C9 180°; C7-C8-C9-C10 -96° | 0.147
5: C1-C2-N4-C5 -178°; C2-N4-C5-C6 -179°; C5-C6-C7-C8 -107°; C6-C7-C8-C9 -62°; C7-C8-C9-C10 -80° | 0.154